Conformers (calculated, gas phase, atoms numbered as in the SMILES, hydrogens last, machine-learned potential, ±0.4 kJ/mol)

O/N=C\Nc1ccnnc1:

conformer: shape, energy above the lowest (kJ/mol)
1: H11-O1-N2-C3 179°; N2-C3-N4-C5 -180°; C3-N4-C5-C6 -1°, 0.00
2: H11-O1-N2-C3 176°; N2-C3-N4-C5 48°; C3-N4-C5-C6 7°, 26.23
3: H11-O1-N2-C3 -179°; N2-C3-N4-C5 -46°; C3-N4-C5-C6 170°, 29.20

O/N=C/Nc1cnncn1:

1: H11-O1-N2-C3 180°; N2-C3-N4-C5 178°; C3-N4-C5-C6 -178°, 0.00
2: H11-O1-N2-C3 179°; N2-C3-N4-C5 0°; C3-N4-C5-C6 0°, 3.92
3: H11-O1-N2-C3 179°; N2-C3-N4-C5 180°; C3-N4-C5-C6 -1°, 5.31
4: H11-O1-N2-C3 180°; N2-C3-N4-C5 -1°; C3-N4-C5-C6 -180°, 27.18

O/N=C/OB(O)[C@@]1(S)[C@@H](F)CCN[C@H]1B(O)O:

1: H18-O1-N2-C3 -179°; N2-C3-O4-B5 178°; C3-O4-B5-O6 2°; O4-B5-O6-H20 -175°; O4-B5-C7-S8 89°; B5 on C7 axial; S8 on C7 equatorial; F10 on C9 equatorial; B15 on C14 equatorial, 0.00
2: H18-O1-N2-C3 -178°; N2-C3-O4-B5 3°; C3-O4-B5-O6 -5°; O4-B5-O6-H20 3°; O4-B5-C7-S8 74°; B5 on C7 equatorial; S8 on C7 axial; F10 on C9 axial; B15 on C14 axial; hydrogen bond O6-H···N2 1.91 Å, 6.62